Reaction enthalpies from bond strengths (computed, isolated molecules, 298.15 K, bond dissociation enthalpies in kcal/mol, from a machine-learned potential, ±0.5 kcal/mol)

C=CC(N)OC#N + [H][H] (hydrogen) -> N (ammonia) + C=CCOC#N; broken N-C in C=CC(N)OC#N 81.5, H-H in [H][H] (hydrogen) 104.1; formed N-H in N (ammonia) 107.2, C-H in C=CCOC#N 85.9; ΔH 185.6 - 193.1 = -7.5 kcal/mol

O=[N+]([O-])c1cc(Cc2ccccc2)on1 + CCl (chloromethane) -> C (methane) + O=[N+]([O-])c1cc(Cc2cccc(Cl)c2)on1; broken H-C in O=[N+]([O-])c1cc(Cc2ccccc2)on1 113.0, C-Cl in CCl (chloromethane) 83.6; formed H-C in C (methane) 104.7, C-Cl in O=[N+]([O-])c1cc(Cc2cccc(Cl)c2)on1 96.7; ΔH 196.6 - 201.4 = -4.8 kcal/mol